Bonds broken and formed, computed (isolated molecules, 298.15 K, bond dissociation enthalpies in kJ/mol, machine-learned potential, ±3 kJ/mol):

N#CCC=Cc1cccc(C(=O)O)c1 + CCl → Cc1cccc(C(=O)O)c1 + N#CCC=CCl; broken C-C in N#CCC=Cc1cccc(C(=O)O)c1 494.0, C-Cl in CCl 349.7; formed C-C in Cc1cccc(C(=O)O)c1 433.9, C-Cl in N#CCC=CCl 398.1; ΔH 843.7 - 832.0 = 11.7 kJ/mol